Calculated enthalpies of isomers of C8H16OSi (gas phase, 298.15 K, ±0.2 kcal/mol)

isomer                  enthalpy above the lowest of these (kcal/mol)
CO/C=C/C=C/[Si](C)(C)C  0.0
CO/C=C/C=C\[Si](C)(C)C  1.5
CO/C=C\C=C\[Si](C)(C)C  1.7
CO/C=C\C=C/[Si](C)(C)C  3.5